Geometry, calculated (gas phase, Å, at the energy minimum)

26
C12H14
H 1.4005 1.7377 -3.3745
H -2.8224 1.3399 -3.9563
H 1.2879 0.1451 -1.4914
C -0.6181 -0.4838 0.8014
C -0.8799 -1.1543 -0.5148
H -2.9217 -0.2750 -2.0925
H 2.8733 -0.2952 2.6527
C -1.9741 0.1684 -2.3710
H 2.3534 0.9726 3.8519
H -0.0213 0.6442 3.1800
C 0.3979 -0.7905 1.6103
C -1.9184 1.0770 -3.4248
C 0.4519 1.3012 -3.0945
C 1.2570 -0.9515 4.0245
C 0.3897 0.3996 -2.0401
C -0.8236 -0.1827 -1.6698
H -1.8651 -1.6256 -0.5033
H 0.9234 -0.7333 5.0270
H -0.1445 -1.9478 -0.6625
C -0.7043 1.6434 -3.7911
C 2.1083 0.0636 3.3251
H 1.4486 -1.9951 3.8238
H 1.0844 -1.5824 1.3185
C 0.6744 -0.1340 2.8980
H -0.6570 2.3464 -4.6106
H -1.3006 0.3122 1.0840
SMILES: C(=C\C1CC1)/Cc1ccccc1